Computed conformers (isolated molecules, atoms numbered as in the SMILES, hydrogens last, from a machine-learned potential, ±0.1 kcal/mol)

C[C@@H]1[C@@H](C(=O)O)CCS[C@@H]1C(F)F

conformer: shape | relative energy (kcal/mol)
1: C2-C3-C4-O5 43°; C3-C4-O6-H19 -177°; S9-C10-C11-F12 -78°; C1 on C2 equatorial; C4 on C3 equatorial; C11 on C10 axial | 0.00
2: C2-C3-C4-O5 133°; C3-C4-O6-H19 -178°; S9-C10-C11-F12 67°; C1 on C2 axial; C4 on C3 axial; C11 on C10 equatorial | 0.53
3: C2-C3-C4-O5 1°; C3-C4-O6-H19 179°; S9-C10-C11-F12 66°; C1 on C2 axial; C4 on C3 axial; C11 on C10 equatorial | 0.61
4: C2-C3-C4-O5 -4°; C3-C4-O6-H19 178°; S9-C10-C11-F12 -50°; C1 on C2 axial; C4 on C3 axial; C11 on C10 equatorial | 1.56
5: C2-C3-C4-O5 138°; C3-C4-O6-H19 -177°; S9-C10-C11-F12 -49°; C1 on C2 axial; C4 on C3 axial; C11 on C10 equatorial | 2.02

C[C@@H]1[C@@H](C(=O)O)CCS[C@H]1C(F)F

1: C2-C3-C4-O5 109°; C3-C4-O6-H19 177°; S9-C10-C11-F12 -72°; C1 on C2 axial; C4 on C3 axial; C11 on C10 axial | 0.00
2: C2-C3-C4-O5 49°; C3-C4-O6-H19 -177°; S9-C10-C11-F12 -157°; C1 on C2 equatorial; C4 on C3 equatorial; C11 on C10 equatorial | 0.51
3: C2-C3-C4-O5 -32°; C3-C4-O6-H19 178°; S9-C10-C11-F12 51°; C1 on C2 axial; C4 on C3 axial; C11 on C10 axial | 0.87
4: C2-C3-C4-O5 146°; C3-C4-O6-H19 -178°; S9-C10-C11-F12 55°; C1 on C2 axial; C4 on C3 axial; C11 on C10 axial | 1.01
5: C2-C3-C4-O5 -128°; C3-C4-O6-H19 178°; S9-C10-C11-F12 68°; C1 on C2 equatorial; C4 on C3 equatorial; C11 on C10 equatorial | 1.31

C[C@@H]1[C@@H](C(=O)O)NC[C@@H]1C(F)F

1: C2-C3-C4-O5 -55°; C3-C4-O6-H18 -1°; C8-C9-C10-F11 -179°; hydrogen bond O6-H···N7 1.88 Å | 0.00
2: C2-C3-C4-O5 115°; C3-C4-O6-H18 180°; C8-C9-C10-F11 174° | 0.48
3: C2-C3-C4-O5 113°; C3-C4-O6-H18 -180°; C8-C9-C10-F11 64° | 0.49
4: C2-C3-C4-O5 86°; C3-C4-O6-H18 177°; C8-C9-C10-F11 -57° | 1.26
5: C2-C3-C4-O5 103°; C3-C4-O6-H18 178°; C8-C9-C10-F11 -52°; hydrogen bond N7-H···O5 2.20 Å | 2.02